# Calculated proton affinities of CC1CC2CCCC2CCN1 (gas phase, 298.15 K, ±0.02 eV)

ion formed,atom,proton affinity (eV)
CC1CC2CCCC2CC[NH2+]1,N,10.064